Calculated positions (Å), relaxed molecules. Atoms in no particular order

24
C7H14O3
H 0.040 1.626 1.389
C -0.163 0.704 -0.545
C -0.804 -0.336 1.680
H 1.030 -0.798 1.244
H 3.562 0.455 -1.248
C 3.012 1.377 -1.060
C -1.155 -1.620 -0.463
H 2.548 1.728 -1.982
H -1.739 -2.255 1.521
C -0.647 0.953 0.878
H -2.007 0.120 -1.409
H -0.601 -0.517 -2.253
O 1.163 0.153 -0.559
H -1.617 1.453 0.815
H -2.698 -0.927 0.870
O 2.048 1.190 -0.044
O 0.456 -0.906 2.008
H -1.819 -2.307 -0.987
H -1.269 -0.098 2.638
H -0.136 1.640 -1.107
C -1.020 -0.326 -1.265
H 3.684 2.135 -0.668
C -1.685 -1.336 0.937
H -0.184 -2.110 -0.394

Bonds of each atom but hydrogen, with their lengths:
C2: C10 1.524, O13 1.436, H20 1.092, C21 1.521
C3: C10 1.526, O17 1.421, H19 1.091, C23 1.526
C6: H5 1.090, H8 1.090, O16 1.413, H22 1.086
C7: H18 1.090, C21 1.528, C23 1.524, H24 1.090
C10: H1 1.089, C2 1.524, C3 1.526, H14 1.093
O13: C2 1.436, O16 1.457
O16: C6 1.413, O13 1.457
O17: C3 1.421, H4 0.962
C21: C2 1.521, C7 1.528, H11 1.093, H12 1.090
C23: C3 1.526, C7 1.524, H9 1.090, H15 1.095

C3 [C@@H]: H19, O17, C10 clockwise seen from C23

SMILES: COO[C@H]1CCC[C@@H](O)C1

Atoms in the order of the SMILES: C6, O16, O13, C2, C21, C7, C23, C3, O17, C10


20
C7H11NO
H 1.874 -1.841 2.838
H 0.564 0.337 0.125
C -1.865 -0.194 0.662
C -1.325 0.518 -0.577
H -0.083 -0.035 -3.238
H 1.313 -0.633 3.996
O -2.091 0.885 -1.452
C 0.635 1.352 -1.763
H -0.018 2.160 -2.087
N 0.007 0.721 -0.618
C 0.997 -1.454 3.355
H 0.601 -2.246 3.988
H 1.519 -0.436 -2.601
H 1.574 1.787 -1.425
H 1.331 0.891 -3.752
H -2.562 0.498 1.134
H -2.458 -1.033 0.300
C -0.865 -0.647 1.625
C -0.013 -1.008 2.400
C 0.867 0.380 -2.909

Bonds of each atom but hydrogen, with their lengths:
C3: C4 1.528, H16 1.090, H17 1.089, C18 1.460
C4: C3 1.528, O7 1.219, N10 1.348
O7: C4 1.219
C8: H9 1.088, N10 1.450, H14 1.089, C20 1.521
N10: H2 1.005, C4 1.348, C8 1.450
C11: H1 1.089, H6 1.088, H12 1.088, C19 1.460
C18: C3 1.460, C19 1.207
C19: C11 1.460, C18 1.207
C20: H5 1.088, C8 1.521, H13 1.089, H15 1.090

Double bond: C4=O7
Triple bond: C18#C19

SMILES: CC#CCC(=O)NCC

Atoms in the order of the SMILES: C11, C19, C18, C3, C4, O7, N10, C8, C20